Bonds broken and formed, computed (isolated molecules, 298.15 K, bond dissociation enthalpies in kcal/mol, ±0.5 kcal/mol)

Nc1cccnn1 + hydrogen, [H][H] → c1ccnnc1 + ammonia, N; broken C-N in Nc1cccnn1 106.1, H-H in hydrogen, [H][H] 104.1; formed C-H in c1ccnnc1 108.7, N-H in ammonia, N 107.2; ΔH 210.2 - 215.9 = -5.7 kcal/mol

O=C(O)c1ccc(C(F)(F)F)nn1 + water, O → O=C(O)c1ccc(O)nn1 + fluoroform, FC(F)F; broken C-C in O=C(O)c1ccc(C(F)(F)F)nn1 103.6, O-H in water, O 118.6; formed C-O in O=C(O)c1ccc(O)nn1 117.2, C-H in fluoroform, FC(F)F 106.6; ΔH 222.2 - 223.8 = -1.6 kcal/mol